Calculated conformers of CC(=O)Oc1cc(C)cc(CO)c1 (gas phase, atoms numbered as in the SMILES, hydrogens last, machine-learned potential, ±0.1 kcal/mol):

conformer: shape | relative energy (kcal/mol)
- 1: C1-C2-O4-C5 -179°; C2-O4-C5-C6 -120°; C9-C10-C11-O12 53°; C10-C11-O12-H24 54° | 0.00
- 2: C1-C2-O4-C5 -179°; C2-O4-C5-C6 122°; C9-C10-C11-O12 21°; C10-C11-O12-H24 -174° | 1.02
- 3: C1-C2-O4-C5 -178°; C2-O4-C5-C6 -102°; C9-C10-C11-O12 -160°; C10-C11-O12-H24 -169° | 1.07
- 4: C1-C2-O4-C5 179°; C2-O4-C5-C6 -62°; C9-C10-C11-O12 -1°; C10-C11-O12-H24 179° | 1.13
- 5: C1-C2-O4-C5 -2°; C2-O4-C5-C6 99°; C9-C10-C11-O12 -145°; C10-C11-O12-H24 -170° | 4.33